# Electron affinities of radicals (calculated, isolated molecules, 298.15 K, ±0.5 kcal/mol)

radical: anion | electron affinity (kcal/mol)
CC(N)([S])C#N: CC(N)([S-])C#N | 66.4
[C]#CCC=NCCC=C: [C-]#CCC=NCCC=C | 72.5
[CH2]C(=O)NC1CCCC1: [CH2-]C(=O)NC1CCCC1 | 35.5
CC(=O)[N]C1CCCC1: CC(=O)[N-]C1CCCC1 | 61.4